Computed geometry (gas phase, Å, at the energy minimum)

C[C@](N)(Oc1nn[nH]n1)[C@@H](O)[C@H]1CC[C@@H]2NCC[C@H]2C1, C12H22N6O2

42
C12H22N6O2
C -2.6197 0.7819 -1.1260
C -2.3032 0.8598 0.3538
N -3.5117 0.8034 1.1270
O -1.5147 2.0553 0.6605
C -2.0179 3.2440 0.3688
N -3.3089 3.5222 0.0648
N -3.3603 4.8223 -0.1202
N -2.1407 5.2551 0.0803
N -1.2458 4.3249 0.3857
C -1.4008 -0.2994 0.8329
O -2.1880 -1.4765 0.8557
C -0.1601 -0.6214 -0.0006
C 0.8188 0.5504 -0.1600
C 2.0903 0.1700 -0.9269
C 2.7348 -1.0188 -0.2596
N 3.9433 -1.5539 -0.8818
C 4.0695 -2.9178 -0.3153
C 2.6876 -3.3147 0.2802
C 1.7692 -2.1923 -0.1912
C 0.5397 -1.8435 0.6207
H -2.9700 -0.2228 -1.3516
H -1.7259 0.9826 -1.7123
H -3.3917 1.4969 -1.3980
H -3.3130 0.9811 2.1042
H -4.1751 1.4959 0.8065
H -1.9024 6.2285 0.0012
H -1.0796 -0.0336 1.8514
H -3.0784 -1.1924 1.0977
H -0.5130 -0.9219 -0.9935
H 1.0980 0.9151 0.8334
H 0.3363 1.3869 -0.6602
H 1.8365 -0.0915 -1.9604
H 2.7714 1.0210 -0.9636
H 2.9967 -0.7401 0.7707
H 3.7650 -1.6354 -1.8766
H 4.8311 -2.9099 0.4635
H 4.4012 -3.6076 -1.0889
H 2.7326 -3.3232 1.3707
H 2.3596 -4.3006 -0.0449
H 1.4573 -2.4029 -1.2232
H -0.1591 -2.6756 0.6775
H 0.8408 -1.6011 1.6472

Rotational constants (GHz): 0.756, 0.164, 0.141

O=C(Cc1cccs1)NCCCl, C8H10ClNOS

22
C8H10ClNOS
O -1.3018 -2.1587 1.1623
C -0.9368 -1.1330 0.6129
C -1.6184 -0.6509 -0.6637
C -1.1716 0.6689 -1.2039
C -0.1055 0.9262 -2.0249
C 0.0607 2.3104 -2.3053
C -0.8832 3.0813 -1.6896
S -1.9695 2.1298 -0.7719
N 0.0776 -0.3707 1.0821
C 0.8711 -0.8197 2.2004
C 1.8748 -1.8866 1.8136
Cl 3.0526 -1.2467 0.6294
H -2.6880 -0.6570 -0.4572
H -1.4443 -1.4290 -1.4076
H 0.5332 0.1467 -2.4143
H 0.8377 2.7122 -2.9365
H -1.0024 4.1503 -1.7346
H 0.4146 0.3824 0.5071
H 1.3816 0.0391 2.6308
H 0.1989 -1.2438 2.9459
H 1.3768 -2.7306 1.3474
H 2.4420 -2.2204 2.6774

Rotational constants (GHz): 1.112, 0.412, 0.339

CC(C)C[C@H](N)CCO, C7H17NO

26
C7H17NO
C 0.1494 -1.8487 2.0849
C 0.0233 -1.3317 0.6568
C 0.6666 -2.3111 -0.3186
C 0.6372 0.0634 0.5618
C 0.5645 0.7329 -0.8060
N 1.1419 2.0833 -0.6722
C -0.8566 0.8572 -1.3573
C -1.8386 1.5696 -0.4386
O -1.5039 2.9252 -0.2150
H 1.2006 -1.9435 2.3641
H -0.3258 -1.1705 2.7937
H -0.3141 -2.8294 2.1898
H -1.0419 -1.2589 0.4192
H 1.7446 -2.3616 -0.1503
H 0.2613 -3.3134 -0.1800
H 0.5027 -2.0275 -1.3575
H 1.6931 -0.0088 0.8489
H 0.1652 0.7207 1.2965
H 1.1426 0.1296 -1.5147
H 2.0536 2.0303 -0.2359
H 1.2777 2.4975 -1.5865
H -1.2400 -0.1418 -1.5775
H -0.8158 1.3951 -2.3086
H -2.8289 1.5602 -0.8936
H -1.9181 1.0307 0.5127
H -0.5407 2.9512 -0.1163

Rotational constants (GHz): 2.418, 0.881, 0.822

C(=CCOc1ccccc1)=Cc1ccco1, C14H12O2

28
C14H12O2
C -1.6028 1.6684 0.7362
C -1.1998 2.3362 -0.3113
C 0.1982 2.8747 -0.4576
O 0.8520 2.3352 -1.5967
C 1.3106 1.0511 -1.5263
C 1.3064 0.2666 -0.3768
C 1.8322 -1.0245 -0.4305
C 2.3521 -1.5366 -1.6089
C 2.3466 -0.7429 -2.7552
C 1.8300 0.5412 -2.7176
C -1.9679 0.9725 1.7894
C -1.8619 -0.4715 1.8756
C -1.4838 -1.4500 1.0064
C -1.5933 -2.6816 1.7214
C -2.0297 -2.3607 2.9645
O -2.2002 -1.0174 3.0799
H -1.8811 2.5223 -1.1345
H 0.1653 3.9454 -0.6478
H 0.7787 2.7030 0.4490
H 0.8928 0.6273 0.5520
H 1.8187 -1.6285 0.4663
H 2.7534 -2.5389 -1.6400
H 2.7457 -1.1268 -3.6834
H 1.8184 1.1699 -3.5963
H -2.3782 1.4784 2.6548
H -1.1648 -1.3027 -0.0103
H -1.3795 -3.6707 1.3578
H -2.2583 -2.9395 3.8398

Rotational constants (GHz): 0.816, 0.358, 0.261

C=C[C@H](N/C=C/CC#N)c1ccc(Cl)cc1, C13H13ClN2

29
C13H13ClN2
C 2.9782 -1.9338 -1.2139
C 2.4141 -1.1996 -0.2576
C 1.1387 -0.4277 -0.4446
N 1.4130 0.9834 -0.2456
C 0.5008 1.9313 -0.6826
C -0.7682 1.7046 -1.0434
C -1.7281 2.7962 -1.4382
C -1.1239 4.1277 -1.4195
N -0.6193 5.1676 -1.3945
C 0.0856 -0.9417 0.5233
C -0.6260 -2.0956 0.2023
C -1.5698 -2.6196 1.0756
C -1.7988 -1.9743 2.2840
Cl -2.9803 -2.6123 3.3781
C -1.1011 -0.8245 2.6251
C -0.1586 -0.3130 1.7399
H 2.5368 -2.0041 -2.1994
H 3.8891 -2.4858 -1.0351
H 2.8600 -1.1393 0.7294
H 0.7717 -0.6039 -1.4652
H 2.3695 1.2331 -0.4341
H 0.8903 2.9420 -0.6785
H -1.1842 0.7069 -1.0354
H -2.5902 2.8129 -0.7685
H -2.1186 2.6225 -2.4423
H -0.4397 -2.5945 -0.7406
H -2.1236 -3.5129 0.8281
H -1.2990 -0.3359 3.5676
H 0.3816 0.5904 1.9856

Rotational constants (GHz): 0.574, 0.260, 0.195

C=C[C@H](N/C=C\CC#N)c1ccc(Cl)cc1, C13H13ClN2

29
C13H13ClN2
C -2.5498 0.9623 -1.9413
C -1.6270 1.1126 -0.9945
C -0.5841 0.0773 -0.6835
N -0.8085 -0.4023 0.6798
C 0.0085 -1.4198 1.1450
C -0.2647 -2.2585 2.1541
C -1.5478 -2.2361 2.9451
C -2.7394 -2.3198 2.0929
N -3.6545 -2.3386 1.3857
C 0.8012 0.6704 -0.8313
C 1.5030 0.5007 -2.0212
C 2.7520 1.0821 -2.2045
C 3.2989 1.8388 -1.1780
Cl 4.8585 2.5598 -1.3886
C 2.6184 2.0210 0.0190
C 1.3700 1.4353 0.1854
H -2.5948 0.0634 -2.5418
H -3.2824 1.7310 -2.1384
H -1.5913 2.0128 -0.3908
H -0.6847 -0.7382 -1.4098
H -1.7927 -0.5319 0.8664
H 0.9691 -1.4839 0.6508
H 0.4859 -2.9778 2.4396
H -1.6364 -1.3191 3.5336
H -1.5784 -3.0678 3.6455
H 1.0705 -0.0917 -2.8172
H 3.2986 0.9481 -3.1259
H 3.0649 2.6107 0.8059
H 0.8369 1.5590 1.1178

Rotational constants (GHz): 0.961, 0.208, 0.182